Conformers (computed, gas phase, atoms numbered as in the SMILES, hydrogens last, from a machine-learned potential, ±0.4 kJ/mol)

COC(=O)CNCCN

conformer: shape | relative energy (kJ/mol)
- 1: C1-O2-C3-O4 -1°; O2-C3-C5-N6 164°; C3-C5-N6-C7 -70°; C5-N6-C7-C8 -176°; N6-C7-C8-N9 62° | 0.0
- 2: C1-O2-C3-O4 1°; O2-C3-C5-N6 -163°; C3-C5-N6-C7 83°; C5-N6-C7-C8 -66°; N6-C7-C8-N9 -62°; hydrogen bond N9-H···O4 2.16 Å | 0.0
- 3: C1-O2-C3-O4 -1°; O2-C3-C5-N6 166°; C3-C5-N6-C7 -71°; C5-N6-C7-C8 -83°; N6-C7-C8-N9 -59° | 1.6
- 4: C1-O2-C3-O4 -2°; O2-C3-C5-N6 158°; C3-C5-N6-C7 162°; C5-N6-C7-C8 175°; N6-C7-C8-N9 -62° | 3.4
- 5: C1-O2-C3-O4 1°; O2-C3-C5-N6 -165°; C3-C5-N6-C7 71°; C5-N6-C7-C8 -177°; N6-C7-C8-N9 180° | 4.1

NC(=O)CC(O)(O)Oc1ccccc1

- 1: H15-N1-C2-O3 -5°; N1-C2-C4-C5 -137°; C2-C4-C5-O6 -179°; C4-C5-O6-H19 149°; C4-C5-O7-H20 42°; hydrogen bond O7-H···O3 1.84 Å | 0.0
- 2: H15-N1-C2-O3 173°; N1-C2-C4-C5 141°; C2-C4-C5-O6 -66°; C4-C5-O6-H19 160°; C4-C5-O7-H20 -42°; hydrogen bond O7-H···O3 1.82 Å | 2.4
- 3: H15-N1-C2-O3 166°; N1-C2-C4-C5 136°; C2-C4-C5-O6 -179°; C4-C5-O6-H19 -162°; C4-C5-O7-H20 -47°; hydrogen bond O7-H···O3 1.90 Å | 2.6
- 4: H15-N1-C2-O3 -172°; N1-C2-C4-C5 -138°; C2-C4-C5-O6 -59°; C4-C5-O6-H19 43°; C4-C5-O7-H20 164°; hydrogen bond O6-H···O3 1.84 Å | 3.5
- 5: H15-N1-C2-O3 -172°; N1-C2-C4-C5 -139°; C2-C4-C5-O6 -57°; C4-C5-O6-H19 41°; C4-C5-O7-H20 -171°; hydrogen bond O6-H···O3 1.82 Å | 4.4

CC#C[C@H]1CC[C@@H](SC)CC1

- 1: C6-C7-S8-C9 -72°; C3 on C4 equatorial; S8 on C7 axial | 0.0
- 2: C6-C7-S8-C9 89°; C3 on C4 equatorial; S8 on C7 axial | 17.0
- 3: C6-C7-S8-C9 -165° | 20.3
- 4: C6-C7-S8-C9 -72° | 21.5
- 5: C6-C7-S8-C9 -55° | 22.2

OB(O)[C@@H]1CC[C@@](O)(F)[C@@H]2C[C@H](S)S[C@@H]2O1

- 1: H17-O1-B2-O3 1°; O1-B2-O3-H18 179°; O1-B2-C4-C5 -49°; C6-C7-O8-H24 49°; C11-C12-S13-H29 -61°; hydrogen bond O3-H···O16 2.13 Å | 0.0
- 2: H17-O1-B2-O3 -180°; O1-B2-O3-H18 1°; O1-B2-C4-C5 131°; C6-C7-O8-H24 -77°; C11-C12-S13-H29 -59°; hydrogen bond O1-H···O16 2.16 Å; hydrogen bond O8-H···O16 2.14 Å | 4.2
- 3: H17-O1-B2-O3 0°; O1-B2-O3-H18 179°; O1-B2-C4-C5 -50°; C6-C7-O8-H24 175°; C11-C12-S13-H29 173°; hydrogen bond O3-H···O16 2.13 Å | 5.0
- 4: H17-O1-B2-O3 -180°; O1-B2-O3-H18 0°; O1-B2-C4-C5 131°; C6-C7-O8-H24 -78°; C11-C12-S13-H29 172°; hydrogen bond O1-H···O16 2.15 Å; hydrogen bond O8-H···O16 2.15 Å | 7.6
- 5: H17-O1-B2-O3 -180°; O1-B2-O3-H18 179°; O1-B2-C4-C5 -52°; C6-C7-O8-H24 -176°; C11-C12-S13-H29 80°; hydrogen bond O3-H···O16 2.12 Å | 18.2

OB(O)[C@@H]1CC[C@@](O)(F)[C@@H]2C[C@H](S)S[C@H]2O1

- 1: H17-O1-B2-O3 -178°; O1-B2-O3-H18 2°; O1-B2-C4-C5 142°; C6-C7-O8-H24 176°; C11-C12-S13-H29 -65°; hydrogen bond O1-H···O16 2.23 Å | 0.0
- 2: H17-O1-B2-O3 -179°; O1-B2-O3-H18 -178°; O1-B2-C4-C5 144°; C6-C7-O8-H24 50°; C11-C12-S13-H29 -63°; hydrogen bond O1-H···O16 2.23 Å | 11.7
- 3: H17-O1-B2-O3 -179°; O1-B2-O3-H18 -178°; O1-B2-C4-C5 144°; C6-C7-O8-H24 51°; C11-C12-S13-H29 170°; hydrogen bond O1-H···O16 2.23 Å | 16.0
- 4: H17-O1-B2-O3 177°; O1-B2-O3-H18 -3°; O1-B2-C4-C5 -92°; C6-C7-O8-H24 49°; C11-C12-S13-H29 80° | 21.1
- 5: H17-O1-B2-O3 -1°; O1-B2-O3-H18 -1°; O1-B2-C4-C5 110°; C6-C7-O8-H24 178°; C11-C12-S13-H29 -68° | 22.8

OB(O)[C@@H]1CC[C@@](O)(F)[C@H]2C[C@H](S)S[C@H]2O1

- 1: H17-O1-B2-O3 2°; O1-B2-O3-H18 -178°; O1-B2-C4-C5 -39°; C6-C7-O8-H24 179°; C11-C12-S13-H29 -70°; hydrogen bond O3-H···O16 2.27 Å | 0.0
- 2: H17-O1-B2-O3 -179°; O1-B2-O3-H18 -177°; O1-B2-C4-C5 148°; C6-C7-O8-H24 -179°; C11-C12-S13-H29 -163°; hydrogen bond O1-H···O16 2.28 Å | 10.3
- 3: H17-O1-B2-O3 -1°; O1-B2-O3-H18 0°; O1-B2-C4-C5 120°; C6-C7-O8-H24 46°; C11-C12-S13-H29 70° | 21.0
- 4: H17-O1-B2-O3 2°; O1-B2-O3-H18 0°; O1-B2-C4-C5 -31°; C6-C7-O8-H24 -171°; C11-C12-S13-H29 -159° | 27.0
- 5: H17-O1-B2-O3 3°; O1-B2-O3-H18 -1°; O1-B2-C4-C5 -27°; C6-C7-O8-H24 55°; C11-C12-S13-H29 -73° | 27.1